# Reaction enthalpies from bond strengths, computed (gas phase, 298.15 K, bond dissociation enthalpies in kcal/mol, ±0.7 kcal/mol)

CC(=O)c1cccc(S(=O)(=O)NCC(C)C)c1 + Br (hydrogen bromide) → CC(C)CNS(=O)(=O)c1cccc(Br)c1 + CC=O (acetaldehyde)
Broken: C-C in CC(=O)c1cccc(S(=O)(=O)NCC(C)C)c1 98.0, Br-H in Br (hydrogen bromide) 87.2
Formed: C-Br in CC(C)CNS(=O)(=O)c1cccc(Br)c1 81.7, C-H in CC=O (acetaldehyde) 89.1
ΔH = 185.2 - 170.8 = 14.4 kcal/mol